Calculated weakest bonds of unstable molecules (gas phase, 298.15 K, machine-learned potential, ±0.5 kcal/mol):

| molecule | weakest bond | bond dissociation enthalpy (kcal/mol) |
| --- | --- | --- |
| CCCC=CCOOC | O-O | 39.3 |